Calculated geometry and vibrations of NC(=O)[C@@H]1C[C@@H](C2CC2)CO1, C8H13NO2 (isolated molecules, Å, at the energy minimum):

24
C8H13NO2
H 0.34 -1.08 -3.71
H -1.77 0.99 -0.95
H 2.44 -0.57 -1.49
H 1.17 -0.85 1.38
H 0.67 0.51 -2.91
H -2.15 -0.70 -0.58
O -1.80 0.52 1.06
H -1.28 2.54 1.59
O 1.09 1.11 3.08
H -1.13 -0.41 2.77
H 0.56 0.68 -0.43
C 0.30 -1.15 -1.49
H -0.26 -1.84 1.07
H 2.11 -2.17 -2.29
C 1.72 -1.21 -1.98
N -0.39 2.49 2.06
H -0.25 -2.08 -1.50
C -0.05 -0.23 -0.35
C 0.66 -0.56 -2.82
H 0.03 3.31 2.45
C 0.09 1.28 2.41
C -1.52 0.15 -0.30
C -0.72 0.09 1.89
C 0.14 -0.83 1.04

Harmonic vibrations (cm^-1): 42, 56, 87, 91, 156, 248, 294, 310, 357, 406, 432, 482, 515, 559, 644, 696, 760, 785, 830, 841, 882, 920, 925, 944, 952, 1002, 1022, 1051, 1071, 1078, 1099, 1123, 1134, 1136, 1178, 1203, 1210, 1225, 1261, 1279, 1307, 1317, 1339, 1352, 1390, 1401, 1451, 1474, 1496, 1520, 1530, 1596, 1767, 3018, 3028, 3058, 3081, 3097, 3142, 3142, 3145, 3149, 3229, 3242, 3598, 3742
Zero-point energy: 5.635 eV
Entropy at 298.15 K (vibrations below 60 cm^-1 counted as 60): 430.2 J/(mol K)
Rotational constants (GHz): 2.097, 0.660, 0.599